**Computed isomers of C14H18N2O (isolated molecules, 298.15 K, machine-learned potential, ±0.3 kcal/mol)**

isomer: ΔH relative to the lowest isomer listed (kcal/mol)
C(=C/[C@H]1CN[C@H]2OCCC[C@H]12)/c1ccccn1: 7.6
C(=C/[C@H]1CN[C@@H]2OCCC[C@@H]12)/c1ccccn1: 4.1
C(=C/[C@H]1CN[C@H]2OCCC[C@@H]12)/c1ccccn1: 0.4
C(=C/[C@H]1CN[C@@H]2OCCC[C@H]12)/c1ccccn1: 0.0